**Binding of pairs of molecules, calculated (gas phase, best geometry found, against the relaxed molecules far apart, machine-learned potential, ±0.4 kJ/mol)**

pair	binding energy (kJ/mol)
CC(=O)C=C=O with C1CCOC1	23.2